## Bond strengths, calculated (gas phase, 298.15 K, ±0.5 kcal/mol)

### CC(=O)Nc1cccc(C(=O)NCN)c1

bond  radicals formed                                      bond dissociation enthalpy (kcal/mol)
C-N   [CH2]NC(=O)c1cccc(NC(C)=O)c1 + amino radical, [NH2]  82.5
C-N   acetyl radical, C[C]=O + [NH]c1cccc(C(=O)NCN)c1      83.9
C-C   methyl radical, [CH3] + NCNC(=O)c1cccc(N[C]=O)c1     88.5
C-N   CC(=O)Nc1cccc(C([NH])=O)c1 + [CH2]N                  91.6
C-H   CC(=O)Nc1cccc(C(=O)N[CH]N)c1 + hydrogen atom, [H]    93.2
N-H   CC(=O)[N]c1cccc(C(=O)NCN)c1 + hydrogen atom, [H]     96.8
C-N   CC(=O)Nc1cccc([C]=O)c1 + [NH]CN                      97.4
C-H   [CH2]C(=O)Nc1cccc(C(=O)NCN)c1 + hydrogen atom, [H]   98.2
N-H   CC(=O)Nc1cccc(C(=O)NC[NH])c1 + hydrogen atom, [H]    102.1
C-C   CC(=O)Nc1c[c]ccc1 + NCN[C]=O                         102.1
N-H   CC(=O)Nc1cccc(C(=O)[N]CN)c1 + hydrogen atom, [H]     107.2
C-H   CC(=O)Nc1[c]c(C(=O)NCN)ccc1 + hydrogen atom, [H]     110.1
C-N   CC([NH])=O + NCNC(=O)c1c[c]ccc1                      110.8
C-H   CC(=O)Nc1cc[c]c(C(=O)NCN)c1 + hydrogen atom, [H]     111.7
C-H   CC(=O)Nc1c[c]cc(C(=O)NCN)c1 + hydrogen atom, [H]     112.9
C-H   CC(=O)Nc1[c]ccc(C(=O)NCN)c1 + hydrogen atom, [H]     113.2

### CC(N)CO

bond  radicals formed                      bond dissociation enthalpy (kcal/mol)
C-C   C[CH]N + [CH2]O                      82.2
C-C   methyl radical, [CH3] + N[CH]CO      84.8
C-N   C[CH]CO + amino radical, [NH2]       88.7
C-H   C[C](N)CO + hydrogen atom, [H]       92.8
C-H   CC(N)[CH]O + hydrogen atom, [H]      93.8
C-O   [CH2]C(C)N + hydroxyl radical, [OH]  97.1
N-H   CC([NH])CO + hydrogen atom, [H]      100.9
C-H   [CH2]C(N)CO + hydrogen atom, [H]     101.8
O-H   CC(N)C[O] + hydrogen atom, [H]       106.3

### COC1CCN(c2ccccc2)CC1

bond  radicals formed                                bond dissociation enthalpy (kcal/mol)
C-O   methyl radical, [CH3] + [O]C1CCN(c2ccccc2)CC1  83.9
C-O   methoxy radical, C[O] + [CH]1CCN(c2ccccc2)CC1  86.7
C-H   COC1C[CH]N(c2ccccc2)CC1 + hydrogen atom, [H]   90.1
C-H   CO[C]1CCN(c2ccccc2)CC1 + hydrogen atom, [H]    95.2
C-H   [CH2]OC1CCN(c2ccccc2)CC1 + hydrogen atom, [H]  95.4
C-N   COC1CC[N]CC1 + phenyl radical, [c]1ccccc1      95.4
C-H   COC1[CH]CN(c2ccccc2)CC1 + hydrogen atom, [H]   101.2
C-H   COC1CCN(c2[c]cccc2)CC1 + hydrogen atom, [H]    111.4
C-H   COC1CCN(c2c[c]ccc2)CC1 + hydrogen atom, [H]    112.2
C-H   COC1CCN(c2cc[c]cc2)CC1 + hydrogen atom, [H]    113.4

### CCCC=NCCO

bond  radicals formed                        bond dissociation enthalpy (kcal/mol)
C-N   CCCC=[N] + [CH2]CO                     77.0
C-C   [CH2]N=CCCC + [CH2]O                   77.2
C-C   ethyl radical, [CH2]C + [CH2]C=NCCO    77.6
C-H   CCCC=N[CH]CO + hydrogen atom, [H]      86.8
C-H   CC[CH]C=NCCO + hydrogen atom, [H]      88.2
C-C   methyl radical, [CH3] + [CH2]CC=NCCO   89.6
C-C   [CH2]CC + [CH]=NCCO                    90.6
C-H   CCCC=NC[CH]O + hydrogen atom, [H]      94.9
C-O   [CH2]CN=CCCC + hydroxyl radical, [OH]  96.5
C-H   CCC[C]=NCCO + hydrogen atom, [H]       97.1
C-H   C[CH]CC=NCCO + hydrogen atom, [H]      98.9
C-H   [CH2]CCC=NCCO + hydrogen atom, [H]     101.3
O-H   CCCC=NCC[O] + hydrogen atom, [H]       106.3

### OC1CCCCCNC1

bond  radicals formed                         bond dissociation enthalpy (kcal/mol)
N-H   OC1CCCCC[N]C1 + hydrogen atom, [H]      90.4
C-O   hydroxyl radical, [OH] + [CH]1CCCCCNC1  90.4
C-H   OC1[CH]NCCCCC1 + hydrogen atom, [H]     90.9
C-H   O[C]1CCCCCNC1 + hydrogen atom, [H]      91.1
C-H   OC1CCCC[CH]NC1 + hydrogen atom, [H]     91.6
C-H   OC1C[CH]CCCNC1 + hydrogen atom, [H]     93.7
C-H   OC1CC[CH]CCNC1 + hydrogen atom, [H]     94.6
C-H   OC1[CH]CCCCNC1 + hydrogen atom, [H]     94.7
C-H   OC1CCC[CH]CNC1 + hydrogen atom, [H]     95.3
O-H   [O]C1CCCCCNC1 + hydrogen atom, [H]      104.9

### C=CC1CCCC(CO)C1

bond  radicals formed                              bond dissociation enthalpy (kcal/mol)
C-H   C=C[C]1CCCC(CO)C1 + hydrogen atom, [H]       83.6
C-C   C=CC1C[CH]CCC1 + [CH2]O                      85.8
C-O   [CH2]C1CCCC(C=C)C1 + hydroxyl radical, [OH]  94.5
C-H   C=CC1CCCC([CH]O)C1 + hydrogen atom, [H]      95.3
C-H   C=CC1CCC[C](CO)C1 + hydrogen atom, [H]       97.5
C-H   C=CC1C[CH]CC(CO)C1 + hydrogen atom, [H]      99.0
C-H   C=CC1CC[CH]C(CO)C1 + hydrogen atom, [H]      99.4
C-H   C=CC1[CH]C(CO)CCC1 + hydrogen atom, [H]      99.6
C-H   C=CC1[CH]CCC(CO)C1 + hydrogen atom, [H]      99.6
C-C   vinyl radical, [CH]=C + OCC1C[CH]CCC1        99.9
O-H   C=CC1CCCC(C[O])C1 + hydrogen atom, [H]       104.4
C-H   C=[C]C1CCCC(CO)C1 + hydrogen atom, [H]       108.0
C-H   [CH]=CC1CCCC(CO)C1 + hydrogen atom, [H]      111.3